## Reaction enthalpies from bond strengths (computed, gas phase, 298.15 K, bond dissociation enthalpies in kcal/mol, machine-learned potential, ±0.6 kcal/mol)

CC(N)(C#N)CCO + F -> NF + CC(C#N)CCO
Broken: N-C in CC(N)(C#N)CCO 78.2, F-H in F 136.3
Formed: N-F in NF 69.7, C-H in CC(C#N)CCO 90.7
ΔH = 214.5 - 160.4 = 54.1 kcal/mol

CC(N)(C#N)COc1ccccc1 + ClCl -> Cl + CC(N)(C#N)COc1cccc(Cl)c1
Broken: H-C in CC(N)(C#N)COc1ccccc1 112.6, Cl-Cl in ClCl 57.8
Formed: H-Cl in Cl 103.0, C-Cl in CC(N)(C#N)COc1cccc(Cl)c1 96.7
ΔH = 170.4 - 199.7 = -29.3 kcal/mol

CC(N)(C#N)Cc1ccncc1 + O -> NO + CC(C#N)Cc1ccncc1
Broken: N-C in CC(N)(C#N)Cc1ccncc1 78.8, O-H in O 118.6
Formed: N-O in NO 63.6, C-H in CC(C#N)Cc1ccncc1 90.2
ΔH = 197.4 - 153.8 = 43.6 kcal/mol